Vibrations, computed (gas phase, harmonic):

O=[N+]([O-])/C=C\C[N+](=O)[O-], C3H4N2O4

Frequencies (harmonic, cm-1): 14, 34, 110, 143, 254, 352, 362, 493, 574, 614, 658, 694, 810, 825, 928, 950, 960, 1017, 1079, 1224, 1249, 1309, 1381, 1398, 1412, 1447, 1590, 1624, 1712, 3107, 3163, 3207, 3263
Zero-point energy: 54.3 kcal/mol
Entropy at 298.15 K (vibrations below 60 cm^-1 counted as 60): 385.1 J/(mol K)
Rotational constants (GHz): 5.227, 0.755, 0.665

CC(=O)Nc1nnsn1, C3H4N4OS

Frequencies (harmonic, cm-1): 54, 78, 166, 190, 290, 332, 407, 540, 550, 558, 637, 660, 742, 752, 830, 877, 916, 1031, 1065, 1075, 1182, 1301, 1327, 1418, 1464, 1486, 1513, 1590, 1783, 3068, 3143, 3182, 3603
Zero-point energy: 54.1 kcal/mol
Entropy at 298.15 K (vibrations below 60 cm^-1 counted as 60): 379.2 J/(mol K)
Rotational constants (GHz): 4.093, 0.844, 0.702

C=C[C@@H](OC/C=C/B(O)O)[S@](C)=O, C7H13BO4S

Frequencies (harmonic, cm-1): 37, 52, 67, 87, 101, 132, 143, 186, 201, 202, 218, 246, 280, 338, 350, 361, 414, 430, 494, 504, 542, 565, 587, 657, 694, 787, 794, 827, 838, 913, 951, 963, 967, 997, 1010, 1018, 1026, 1039, 1080, 1102, 1128, 1138, 1171, 1215, 1238, 1291, 1309, 1327, 1344, 1368, 1383, 1397, 1436, 1460, 1460, 1471, 1506, 1682, 1693, 3032, 3053, 3057, 3116, 3121, 3148, 3162, 3167, 3169, 3178, 3244, 3658, 3854
Zero-point energy: 128.9 kcal/mol
Entropy at 298.15 K (vibrations below 60 cm^-1 counted as 60): 513.4 J/(mol K)
Rotational constants (GHz): 1.093, 0.408, 0.366